Reaction energies, calculated (isolated molecules, 298.15 K, from a machine-learned potential, ±0.6 kcal/mol):

reaction: type; ΔH (kcal/mol); ΔG (kcal/mol)
CC(=O)OC(C)P(C)C + chlorine (ClCl) → CC(=O)OC(C)(Cl)P(C)C + hydrogen chloride (Cl): chlorination of a saturated carbon; -27.5; -26.2
CC(=O)OC(C)P(C)C + chlorine (ClCl) → CC(=O)OC(CCl)P(C)C + hydrogen chloride (Cl): chlorination of a saturated carbon; -27.6; -26.9
CC(=O)OC(C)P(C)C + water (O) → acetic acid (CC(=O)O) + CC(O)P(C)C: hydrolysis of the C(=O)-O bond; 4.1; 2.6
CC(=O)OC(C)P(C)C + methane (C) → ethane (CC) + CC(=O)OCP(C)C: exchange of groups with methane; 5.5; 4.6
CC(=O)OC(C)S(C)=O + methane (C) → ethane (CC) + CC(OC=O)S(C)=O: exchange of groups with methane; 10.7; 10.3
CC(=O)OC(C)S(C)=O + chlorine (ClCl) → CC(=O)OC(CCl)S(C)=O + hydrogen chloride (Cl): chlorination of a saturated carbon; -26.0; -25.5
CC(=O)OC(C)S(C)=O + chlorine (ClCl) → CC(=O)OC(C)(Cl)S(C)=O + hydrogen chloride (Cl): chlorination of a saturated carbon; -26.1; -25.3
CC(=O)OC(C)S(C)=O + water (O) → acetic acid (CC(=O)O) + CC(O)S(C)=O: hydrolysis of the C(=O)-O bond; -1.6; -2.7
CC(=O)OC(C)[SiH3] + chlorine (ClCl) → CC(=O)OC(C)([SiH3])Cl + hydrogen chloride (Cl): chlorination of a saturated carbon; -31.0; -30.1
CC(=O)OC(C)[SiH3] + methane (C) → ethane (CC) + CC(=O)OC[SiH3]: exchange of groups with methane; 5.3; 3.5
CC(=O)OC(C)[SiH3] + methane (C) → ethane (CC) + CC([SiH3])OC=O: exchange of groups with methane; 10.3; 10.1
CC(=O)OC(C)[SiH3] + chlorine (ClCl) → CC([SiH3])OC(=O)CCl + hydrogen chloride (Cl): chlorination of a saturated carbon; -22.4; -22.2
CCCC(C)OC(C)=O + water (O) → acetic acid (CC(=O)O) + CCCC(C)O: hydrolysis of the C(=O)-O bond; 4.5; 3.2
CCCC(C)OC(C)=O + chlorine (ClCl) → CCCC(C)(Cl)OC(C)=O + hydrogen chloride (Cl): chlorination of a saturated carbon; -28.5; -27.2
CCCC(C)OC(C)=O + chlorine (ClCl) → CCC(Cl)C(C)OC(C)=O + hydrogen chloride (Cl): chlorination of a saturated carbon; -30.2; -29.1
CCCC(C)OC(C)=O + methane (C) → butane (CCCC) + ethyl acetate (CCOC(C)=O): exchange of groups with methane; 6.6; 4.6
C=CC(C)(C)CC + hydrogen ([H][H]) → CCC(C)(C)CC: hydrogenation of the C=C bond; -29.3; -20.2
C=CC(C)(C)CC + water (O) → CCC(C)(C)CCO: addition of water to the C=C bond; -6.9; 4.0
C=CC(C)(C)CC + chlorine (ClCl) → C=CC(C)(C)C(C)Cl + hydrogen chloride (Cl): chlorination of a saturated carbon; -31.0; -30.2
C=CC(C)(C)CC + hydrogen bromide (Br) → CCC(C)(C)C(C)Br: addition of hydrogen bromide to the C=C bond; -18.3; -7.2
C=CCC(C)(C)CC + 1,3-butadiene (C=CC=C) → CCC(C)(C)CC1CC=CCC1: Diels-Alder reaction with 1,3-butadiene; -37.0; -21.9
C=CCC(C)(C)CC + methane (C) → C=CCC(C)C + propane (CCC): exchange of groups with methane; 3.9; 1.6
C=CCC(C)(C)CC + water (O) → CCC(C)(C)CC(C)O: addition of water to the C=C bond; -10.6; 1.0
C=CCC(C)(C)CC + chlorine (ClCl) → C=CCC(C)(C)C(C)Cl + hydrogen chloride (Cl): chlorination of a saturated carbon; -31.6; -30.6
CCC(C)(C)C#N + chlorine (ClCl) → CC(Cl)C(C)(C)C#N + hydrogen chloride (Cl): chlorination of a saturated carbon; -29.6; -28.7
CCC(C)(C)C#N + methane (C) → ethane (CC) + CCC(C)C#N: exchange of groups with methane; 4.5; 3.2
CCC(C)(C)C#N + water (O) → CCC(C)(C)C(N)=O: addition of water to the C≡N bond; -15.8; -4.6
CCC(C)(C)C#N + chlorine (ClCl) → CC(C)(C#N)CCCl + hydrogen chloride (Cl): chlorination of a saturated carbon; -27.3; -27.1
CCC(C)(C)C(C)=O + chlorine (ClCl) → CC(=O)C(C)(C)C(C)Cl + hydrogen chloride (Cl): chlorination of a saturated carbon; -30.8; -29.5
CCC(C)(C)C(C)=O + methane (C) → ethane (CC) + CCC(C)(C)C=O: exchange of groups with methane; 8.3; 7.6
CCC(C)(C)C(C)=O + hydroxylamine (NO) → CCC(C)(C)C(C)=NO + water (O): oxime formation; -10.9; -9.1
CCC(C)(C)C(C)=O + methanol (CO) → CCC(C)(C)C(C)(O)OC: addition of methanol to the carbonyl group; -6.3; 7.9